Bond dissociation enthalpy by substituent, calculated (isolated molecules, 298.15 K, from a machine-learned potential, ±0.6 kcal/mol)

substituent: molecule, product, bond dissociation enthalpy (kcal/mol)
- vinyl: C=CCOC(=O)OCN, C=CCO[C]=O + NC[O], 101.8
- allyl: C=CCCOC(=O)OCN, C=CCCO[C]=O + NC[O], 102.0
- H: COC(=O)OCN, CO[C]=O + NC[O], 102.0
- propargyl: C#CCCOC(=O)OCN, C#CCCO[C]=O + NC[O], 102.2
- fluoro: NCOC(=O)OCF, NC[O] + O=[C]OCF, 102.5
- 4-aminophenyl: NCOC(=O)OCc1ccc(N)cc1, NC[O] + Nc1ccc(CO[C]=O)cc1, 102.9
- methylsulfonyl: CS(=O)(=O)COC(=O)OCN, CS(=O)(=O)CO[C]=O + NC[O], 103.3

- dimethylamino: CN(C)CNC(=O)OCS(C)(=O)=O, CN(C)CNC(=O)O[CH]S(C)(=O)=O + [H], 99.0
- tert-butyl: CC(C)(C)CNC(=O)OCS(C)(=O)=O, CC(C)(C)CNC(=O)O[CH]S(C)(=O)=O + [H], 99.0
- hydroxymethyl: CS(=O)(=O)COC(=O)NCCO, CS(=O)(=O)[CH]OC(=O)NCCO + [H], 99.2
- formyl: CS(=O)(=O)COC(=O)NCC=O, CS(=O)(=O)[CH]OC(=O)NCC=O + [H], 99.3
- acetyl: CC(=O)CNC(=O)OCS(C)(=O)=O, CC(=O)CNC(=O)O[CH]S(C)(=O)=O + [H], 99.3
- phenyl: CS(=O)(=O)COC(=O)NCc1ccccc1, CS(=O)(=O)[CH]OC(=O)NCc1ccccc1 + [H], 99.5
- methoxycarbonyl: COC(=O)CNC(=O)OCS(C)(=O)=O, COC(=O)CNC(=O)O[CH]S(C)(=O)=O + [H], 100.5
- acetoxy: CC(=O)OCNC(=O)OCS(C)(=O)=O, CC(=O)OCNC(=O)O[CH]S(C)(=O)=O + [H], 100.5

- mercapto: CN(CF)C(=O)CS, [CH2]N(CF)C(=O)CS + [H], 95.0
- methylthio: CSCC(=O)N(C)CF, [CH2]N(CF)C(=O)CSC + [H], 95.0
- 4-methylphenyl: Cc1ccc(CC(=O)N(C)CF)cc1, [CH2]N(CF)C(=O)Cc1ccc(C)cc1 + [H], 95.1
- acetyl: CC(=O)CC(=O)N(C)CF, [CH2]N(CF)C(=O)CC(C)=O + [H], 95.2
- 2-furyl: CN(CF)C(=O)Cc1ccco1, [CH2]N(CF)C(=O)Cc1ccco1 + [H], 95.4
- methoxy: COCC(=O)N(C)CF, [CH2]N(CF)C(=O)COC + [H], 95.4
- carboxy: CN(CF)C(=O)CC(=O)O, [CH2]N(CF)C(=O)CC(=O)O + [H], 96.2
- propynyl: CC#CCC(=O)N(C)CF, [CH2]N(CF)C(=O)CC#CC + [H], 96.6